Calculated conformers of CS(=O)(=O)C(=O)CC(=O)S(C)(=O)=O (isolated molecules, atoms numbered as in the SMILES, hydrogens last, ±0.004 eV):

conformer,shape,energy above the lowest (eV)
1,C1-S2-C5-O6 36°; S2-C5-C7-C8 52°; C5-C7-C8-O9 -135°; C7-C8-S10-C11 -149°,0.000
2,C1-S2-C5-O6 10°; S2-C5-C7-C8 171°; C5-C7-C8-O9 91°; C7-C8-S10-C11 166°,0.117